Geometry (computed, gas phase, Å, at the energy minimum)

**C#CC[C@@H]1CC[C@@H](Br)C1=O, C8H9BrO**

19
C#CC[C@@H]1CC[C@@H](Br)C1=O
C -1.0636 -0.1491 0.1002
Br 0.1799 -3.3737 0.4227
H -0.5466 -0.8565 2.0836
C -0.1130 2.0004 -0.7368
H -1.8988 1.1382 -1.4006
H -2.0279 -0.6135 0.3108
C -0.1411 -0.1842 1.3298
O -0.6769 -1.1106 -2.1042
C 1.2086 -0.7237 0.8224
H -1.9585 1.8065 0.2282
H 1.6217 -1.9336 -1.0035
H -0.0289 0.8002 1.7804
C -1.3380 1.2462 -0.4718
H 1.7858 0.0914 0.3803
H 1.8063 -1.1907 1.6008
C 0.9098 2.6022 -0.9486
C 0.8426 -1.6766 -0.2962
C -0.3624 -1.0159 -0.9470
H 1.8011 3.1429 -1.1505

Rotational constants (GHz): 2.164, 0.542, 0.510

**C#CC[C@@H]1CC[C@H](Br)C1=O, C8H9BrO**

19
C#CC[C@@H]1CC[C@H](Br)C1=O
H -1.6792 2.3108 -1.4780
C -0.0393 0.8605 -1.3515
C -1.4858 1.3157 0.5093
H -1.0146 2.2274 0.8877
H -2.4979 1.2690 0.9016
C 1.8414 -1.7893 0.6586
H -0.2922 0.1095 1.9031
Br -2.6660 0.0529 -1.7783
C -1.4373 1.3656 -1.0066
O 0.5240 1.0161 -2.4036
H 2.8505 -2.6990 2.4729
H 1.9029 -1.0128 -1.2924
C 1.1820 -1.1743 -0.4907
H 0.4164 -1.8508 -0.8766
C 2.3740 -2.2682 1.6279
C 0.5349 0.1588 -0.1247
H -1.1983 -0.8182 0.7114
C -0.6256 0.0971 0.8690
H 1.3100 0.8292 0.2610

Rotational constants (GHz): 1.749, 0.516, 0.499

**C#CC[C@@H]1CC[C@@H](C(=C)C)C1=O, C11H14O**

26
C#CC[C@@H]1CC[C@@H](C(=C)C)C1=O
O -0.4337 -1.2095 -1.5424
C -2.8363 0.6844 -0.9899
H -0.4802 3.2381 -0.8163
C -1.3832 2.6928 -1.0472
H 1.1238 2.0158 -0.1574
H -1.0215 0.1433 0.9171
C 0.0987 -0.5232 -0.7064
H 2.9615 -2.2642 0.1946
H 1.3653 -0.2681 1.8535
C 1.6798 0.2476 0.9440
C 1.1258 -2.7537 1.0742
H 2.6989 0.6000 1.0903
C -1.5650 1.4204 -0.6863
H 2.1608 -0.3249 -1.0759
H -0.1002 -3.6230 2.7712
C 1.5470 -0.6959 -0.2485
C 0.6971 1.3760 0.6177
H -2.6295 -0.2009 -1.5888
H -3.5391 1.3228 -1.5208
H -3.3071 0.3453 -0.0648
C -0.5258 0.6409 0.0702
C 1.8969 -2.1659 -0.0206
H -2.1555 3.2239 -1.5860
H 0.4583 2.0012 1.4752
C 0.4716 -3.2042 1.9809
H 1.6916 -2.7188 -0.9376

Rotational constants (GHz): 1.635, 0.623, 0.551

**C#CC[C@@H]1CC[C@H](C(=C)C)C1=O, C11H14O**

26
C#CC[C@@H]1CC[C@H](C(=C)C)C1=O
H 0.6221 -2.4809 0.3557
H 0.8777 -4.3276 -3.4200
H -0.6499 -0.5775 -2.2224
H -1.9929 -0.3328 1.6876
C 0.8711 0.7905 -0.3347
C -0.9094 1.4414 1.2575
C 0.4697 0.8211 1.1478
H 1.1712 1.4708 1.6748
H -1.9758 3.2966 1.1073
C 0.4122 -0.8309 -2.2162
H -2.9708 1.2259 1.5904
H 0.9120 -0.1282 -2.8830
C 0.2736 -1.4523 0.3013
C -0.9562 2.9241 1.0386
H -0.5430 3.1830 0.0644
C 0.5878 -0.6454 1.5685
H -0.8019 -1.4730 0.1173
C 0.5871 -2.1965 -2.7048
O 1.0795 1.7528 -1.0324
C 0.9600 -0.6570 -0.8044
H -0.0553 -0.8951 2.4093
C 0.7432 -3.3324 -3.0766
H 1.6165 -0.8461 1.8729
H -0.3467 3.4346 1.7867
H 2.0289 -0.8994 -0.8071
C -2.0106 0.7341 1.5215

Rotational constants (GHz): 1.758, 0.567, 0.512

**C#CC[C@@H]1CC[C@@H](C(=O)O)C1=O, C9H10O3**

22
C#CC[C@@H]1CC[C@@H](C(=O)O)C1=O
C 0.0612 1.3576 -2.2873
C 0.3425 -0.1511 2.8244
O -0.2313 -0.8103 3.6450
H 0.9486 -1.6119 -0.8759
C -0.5116 2.4171 -2.3264
H -1.4501 -1.8134 -1.1141
O 1.9426 0.6681 0.4352
H -0.6715 1.0108 1.3863
H -2.1582 -0.9089 1.3135
H -1.6669 -0.0716 -0.9424
C -0.1862 0.0269 1.4114
H 1.8540 0.8516 2.2746
O 1.4723 0.5079 3.1036
C 0.8789 0.0968 0.3299
H 1.8169 0.2229 -2.2404
C 0.4001 -0.6635 -0.8930
C -1.1546 -1.0455 0.9227
H 0.4591 -0.5558 -3.0439
H -1.0030 3.3567 -2.3811
C -1.0787 -0.9270 -0.6049
C 0.7392 0.0653 -2.1929
H -0.8033 -2.0228 1.2559

Rotational constants (GHz): 1.760, 0.614, 0.542

**C#CC[C@@H]1CC[C@H](C(F)F)C1=O, C9H10F2O**

22
C#CC[C@@H]1CC[C@H](C(F)F)C1=O
H 1.9720 -1.2170 0.1193
O 1.1437 1.1862 1.7732
H -0.8064 -0.9420 1.3461
C -0.0225 -0.6291 0.6455
H 0.1731 -0.4602 -1.4899
F 1.0374 1.9998 -1.5257
C -1.4153 0.7997 -0.7220
H -1.2523 -1.3751 -1.0018
H 0.2795 -5.0869 0.0733
C -0.5858 1.7395 0.1614
C 0.8479 -2.9390 0.5218
C 1.1843 -1.5450 0.8006
F -0.4634 3.5709 -1.3104
C -0.6288 -0.5204 -0.7525
C 0.3001 0.8113 0.9971
H 0.9807 3.2459 0.0251
H -1.5828 1.2106 -1.7147
C 0.2962 2.6893 -0.6113
H -1.1883 2.3516 0.8329
H -2.3901 0.6397 -0.2621
H 1.5820 -1.4509 1.8110
C 0.5386 -4.0791 0.2829

Rotational constants (GHz): 1.988, 0.518, 0.479